**Computed geometry (isolated molecules, Å, at the energy minimum)**

33
C11H21F
H 0.7858 2.9625 1.3837
H -2.2705 0.9804 -1.2055
C 0.1076 -0.1563 -0.1866
H -1.5975 -0.5134 2.1743
H -2.2826 1.2878 0.5331
C -2.3765 0.5120 -0.2281
H -0.5370 2.6535 0.2656
F 1.3677 -1.4779 2.3774
H 2.6912 0.8101 0.4166
C 0.5789 0.8817 0.8852
C 1.9714 -1.0362 1.1929
C 0.4773 2.3590 0.5291
C 2.0170 0.4721 1.2095
H -2.6643 -1.6479 1.3653
H -1.1669 -0.6562 -2.7868
H -3.3889 0.1131 -0.1601
H -0.9658 -2.0507 1.6101
H 0.2438 -0.1370 -3.6955
H 1.1298 2.6160 -0.3051
H 0.3534 -1.5254 -2.6207
H -0.0102 0.7133 1.7881
H 1.3810 0.6505 -1.7115
H 2.9460 -1.5199 1.1514
H -1.5406 -1.3786 -0.7446
C 0.3201 0.4046 -1.6051
C -0.0859 -0.5342 -2.7362
C 1.0785 -1.3615 0.0094
C -1.3624 -0.6050 0.0086
H 2.3817 0.8668 2.1569
H 0.5711 -2.3136 0.1555
H -0.2172 1.3454 -1.7238
H 1.7158 -1.4715 -0.8700
C -1.6517 -1.2434 1.3667
SMILES: CC[C@@]1(C(C)C)C[C@H](F)C[C@H]1C

52
C16H31N3O2
H -2.6306 0.7957 -1.3210
H 3.2892 0.4092 1.4053
C 1.0066 1.9374 -0.5003
H 1.1554 2.2918 0.5220
C -0.3659 1.3279 -0.6285
H 4.8789 0.3760 -1.0126
H 3.6501 -2.0249 1.7474
H -0.4147 0.7442 -1.5572
H 5.5421 -1.2481 -1.0108
H -6.3374 1.6358 -1.5169
H 3.0639 1.4604 -0.7923
C 3.3939 -1.2143 -0.8794
C -0.3502 -1.0575 0.3121
H -3.7418 2.8806 0.3517
C -2.2078 0.7647 0.7810
C 3.2835 -1.4258 -2.3907
N -3.8759 -0.6072 2.1986
N -5.4221 0.3257 -0.5182
H -3.4702 -0.8857 0.1930
C -0.7336 0.3965 0.5648
H 4.9680 -0.5408 0.4916
C 2.1954 -0.4332 -0.2479
C -4.5336 0.9922 0.4140
N -3.8379 2.0990 -0.2870
H -1.1637 -1.5645 -0.2146
H -2.2461 1.5211 1.5741
H 1.5934 0.2321 1.7148
H -3.2576 -1.3602 2.4697
O -6.5700 1.1649 -0.7132
H 0.6648 -1.1445 -1.5769
H 2.3289 -1.8547 -2.6884
H -0.2510 -1.5630 1.2754
C 0.9237 -1.2774 -0.5256
H -5.8149 -0.4800 -0.0402
C 2.7051 -1.5634 2.0298
O -1.4070 2.3217 -0.7222
H -3.8068 0.1026 2.9177
H 1.9162 -2.2964 1.8591
H -5.0930 1.3990 1.2611
H -0.1813 0.7548 1.4309
H 1.1875 -2.3340 -0.4265
H 4.0663 -2.1099 -2.7184
H 3.4232 -0.4926 -2.9365
C 2.1055 0.9542 -0.9237
C 2.4459 -0.2702 1.2625
C -3.4779 -0.0615 0.9109
C 4.7673 -0.6166 -0.5754
H 3.3670 -2.2077 -0.4226
H 1.9873 0.7926 -1.9976
H 1.0676 2.8094 -1.1536
H 2.7447 -1.3660 3.1005
C -2.5301 1.5107 -0.4900
SMILES: CC[C@@]1(C(C)C)CC[C@@H]2[C@@H]3[C@@H](N)[C@H](NO)N[C@H]3O[C@H]2CC1

52
C16H31N3O2
H -1.2285 0.0512 -1.7046
H -0.6784 -3.4254 -2.8376
H 1.2951 -2.7156 -1.8229
O -2.6190 -5.2941 -1.0314
N 0.5292 -4.0036 0.1548
N -1.7059 -4.6779 -0.1107
H 2.7936 -1.1394 -1.0240
H -0.1582 -5.2234 -1.4370
H 0.6469 1.8749 -1.6117
N -2.1249 -2.6200 -1.6119
H 1.0752 -0.3892 -2.3637
H -0.0819 5.0545 0.3238
H -1.4811 -5.4206 0.5397
H -0.8664 -0.2125 -0.0217
C 1.3200 3.3839 0.2626
H -0.9790 2.2341 -1.1038
C 0.4146 -2.2326 -1.3785
H -2.6159 1.8725 2.2832
H 1.3712 5.3542 -0.6137
C 0.4272 2.1492 0.5231
C 0.5270 -2.5475 0.0902
H 0.1014 4.3336 -1.2729
C -0.7645 2.5621 1.4331
C -0.3280 3.0649 2.8089
H -1.1927 3.4427 3.3547
H 0.1061 2.2606 3.4036
H -0.3550 -2.2147 0.6506
H 2.7552 1.1540 -0.4039
H 1.4373 -4.3304 -0.1558
C 1.9377 -0.8040 -0.4278
C 1.2930 1.0795 1.2094
H 1.7993 3.6847 1.1960
C -0.7634 -3.1150 -1.7980
C 0.6325 4.5955 -0.3580
C -0.0966 1.6460 -0.8408
H -2.2838 -2.3567 -0.6481
C 0.7181 -0.7349 -1.3903
H 1.7879 1.5459 2.0624
H 3.2110 0.1429 0.9421
H -3.0215 -4.5071 -1.4260
C -0.4432 0.1564 -0.9536
C 2.3629 0.4397 0.3228
C -1.8372 1.4896 1.6230
H -1.4357 0.5878 2.0879
H 0.6732 0.2818 1.6244
H -1.2561 3.3943 0.9214
C -0.4914 -4.3651 -0.8491
O 1.6607 -1.8570 0.5402
H -2.2847 -1.8093 -2.1920
H 0.4005 3.8716 2.7476
H 2.1308 3.0773 -0.4009
H -2.3144 1.2107 0.6853
SMILES: CC[C@@]1(C(C)C)CC[C@@H]2[C@@H]3[C@H](N)[C@H](NO)N[C@H]3O[C@@H]2CC1

52
C16H31N3O2
H 2.9310 -0.9608 -0.7804
H -4.5798 -0.2406 -4.0590
H 1.4892 0.2188 -2.3586
H -1.8813 2.9431 -1.8589
C 3.0272 -1.6172 3.1487
H -4.5076 1.0915 0.4449
C 2.3751 0.8171 1.5284
C 1.5304 0.5384 -1.3163
H 4.0696 0.9921 0.1724
C -3.3356 0.2092 -0.9860
H 3.3930 -0.6509 3.4911
H -0.4167 1.1769 1.6253
H 1.7543 1.5819 1.0615
H 2.1003 -1.8357 3.6796
H -3.1917 -0.7982 -0.5833
H -3.3766 2.0606 -3.2263
H 4.5172 0.5080 1.8024
C -2.1431 1.0965 -0.6440
H -0.8844 -0.6446 -0.7693
C 0.4597 -0.8113 1.5915
C 1.9189 -0.6809 -0.4745
C 1.8875 -0.5684 1.0681
H 1.2842 -1.5195 -0.7674
H 3.7556 -2.3706 3.4502
H 2.2977 -3.2125 0.1701
O -0.4433 1.5220 -2.2462
H 0.1339 -1.7973 1.2505
H 3.2106 -3.7906 1.5564
H 2.3107 1.2977 -1.2594
H -5.3182 0.0785 -0.5363
N -4.6635 -0.0146 -3.0753
H 0.4909 -0.8558 2.6829
N -2.6648 1.3820 -2.9921
C 0.1844 1.1860 -1.0147
O -5.3450 1.2571 -3.1326
C 2.4321 -3.0945 1.2436
C -0.6267 0.1897 1.2023
C 2.8332 -1.6712 1.6338
H 2.1985 0.9145 2.6025
H -2.3922 1.7961 0.1571
H 1.5098 -3.3993 1.7387
C -0.8576 0.3423 -0.2930
H -5.4577 1.4496 -2.1885
C 3.8366 1.1341 1.2277
C -3.3235 0.1643 -2.5322
H -1.5587 -0.1445 1.6679
H 4.0568 2.1717 1.4769
H 0.3285 2.1058 -0.4268
H -2.7591 -0.7143 -2.8561
C -1.7986 1.8582 -1.9562
N -4.6004 0.7940 -0.5171
H 3.8090 -1.4843 1.1760
SMILES: CC[C@@]1(C(C)C)CC[C@H]2[C@@H]3[C@@H](N)[C@@H](NO)N[C@@H]3O[C@@H]2CC1

29
C9H15N3OS
C -0.2205 -0.4292 -0.0202
N 0.6602 2.6711 -0.4094
H 0.8979 0.7310 -2.3306
C 0.8596 -2.7607 0.0278
C -0.2421 -1.8720 -0.5299
H -1.6913 1.9082 0.8985
H -1.2155 -2.2810 -0.2480
C 1.6131 0.2172 -1.6908
C 1.1778 1.6236 0.3137
N 0.7573 3.7943 0.2264
O -0.4246 -0.4408 1.4019
C -2.1158 0.9433 0.6198
S 1.4938 3.5158 1.6818
H 2.5721 0.7230 -1.7924
C -1.4049 0.3724 -0.6076
H 1.7311 -0.8032 -2.0489
N 1.6889 1.9239 1.4945
C -1.7751 -0.0941 1.6730
H -1.0809 1.1482 -1.2966
H 1.8638 -0.3345 0.3776
H 1.8423 -2.4792 -0.3499
H -0.2196 -1.8661 -1.6220
H 0.8829 -2.6986 1.1144
H 0.6888 -3.7993 -0.2512
H -2.0669 -0.3058 -1.1468
H -2.4236 -0.9731 1.5803
C 1.1589 0.2293 -0.2331
H -3.1865 1.0678 0.4707
H -1.8212 0.2687 2.6970
SMILES: CC[C@@]1([C@@H](C)c2nnsn2)CCCO1

47
C13H27N2O4P
H -1.5454 0.0761 1.7184
H -3.4061 -2.5763 -0.9107
O 3.4382 -1.4936 0.8262
H -2.4815 -3.0384 0.5206
H 3.0791 2.0574 1.9679
O -3.3605 -0.1466 0.0029
H 0.2591 -4.0939 -0.8851
H -4.1142 1.2562 -3.1873
H -1.6423 0.8564 -2.6853
O 3.1665 -0.8688 -1.2268
H -2.7669 -0.4897 -2.5461
P -1.0372 -2.1228 -1.2658
C -0.9985 -0.5129 -0.2962
C 0.3123 0.2258 -0.6990
H 0.0974 1.1096 -1.3015
H -0.5120 1.9850 1.1212
H 3.0201 0.3847 2.5362
C -2.4768 -3.0238 -0.5695
H 2.8554 1.3291 -0.3663
C 1.0451 0.6143 0.6060
H -4.1021 0.3000 -0.4270
C -2.2127 0.3560 -0.6557
H -3.4522 2.3207 -2.1537
C -0.9091 -0.6702 1.2414
H 0.5378 4.1032 0.5847
H 5.0034 0.0770 1.5644
H 0.7609 3.0616 -0.8127
O 4.7296 0.9971 1.5311
N 3.1052 -0.6742 -0.0242
C -2.5179 0.4904 -2.1422
H 1.2757 -2.6832 -0.6528
C 0.5773 2.0062 1.0847
C 3.3306 1.0305 1.7148
C 1.0223 3.1921 0.2371
C 0.5570 -0.4455 1.6068
H 0.6794 -0.1216 2.6413
H 0.9024 2.1544 2.1168
C 0.2891 -3.0957 -0.4477
N -3.7009 1.3471 -2.2706
C 2.5805 0.6574 0.4442
H 2.0982 3.3572 0.2910
H 1.1222 -1.3685 1.4863
H 0.1471 -3.1912 0.6296
H 0.9382 -0.4101 -1.3245
H -1.2708 -1.6375 1.5872
H -2.4236 -4.0502 -0.9349
H -1.9992 1.3693 -0.2749
SMILES: CC[C@@]1([C@@H](CO)[N+](=O)[O-])CC[C@]([C@H](O)CN)(P(C)C)C1